# Isomers of C14H16, computed (isolated molecules, 298.15 K, ±0.2 kcal/mol)

isomer: ΔH relative to the lowest isomer listed (kcal/mol)
C=C[C@@H]1C[C@@H]1/C=C\c1ccc(C)cc1: 1.4
C=C[C@@H]1C[C@@H]1/C=C/c1ccc(C)cc1: 0.5
C=C[C@@H]1C[C@H]1/C=C\c1ccc(C)cc1: 0.2
C=C[C@@H]1C[C@H]1/C=C/c1ccc(C)cc1: 0.0